Acidities (calculated, gas phase, 298.15 K, ±2 kJ/mol)

CS(=O)(=O)C=CC(S)C=O:

ion formed: atom; deprotonation enthalpy (kJ/mol)
CS(=O)(=O)C=C[C-](S)C=O: C; 1337
CS(=O)(=O)C=CC([S-])C=O: S; 1357
[CH2-]S(=O)(=O)C=CC(S)C=O: C; 1492

O=C(O)c1cccc2ccc(C(F)(F)F)cc12:

O=C([O-])c1cccc2ccc(C(F)(F)F)cc12: O; 1390

C#CCC=NCNC(C)=O:

C#CCC=NC[N-]C(C)=O: N; 1487
[C-]#CCC=NCNC(C)=O: C; 1546
C#CCC=NCNC([CH2-])=O: C; 1550